Dissociation curves, calculated (isolated molecules, molecules kept rigid in the shapes that they have in contact, zero with the same shapes far apart, ±0.1 kcal/mol)

C#C[C@@H]1C=N1 and N, C···N:

distance (Å): interaction energy (kcal/mol)
- 2.70: -2.5
- 2.90: -4.2
- 3.10: -4.6
- 3.30: -4.4
- 3.50: -3.9
- 3.80: -3.0
- 4.10: -2.3
- 4.60: -1.4
- 5.10: -0.8
- 6.10: -0.3
- 7.10: -0.2
- 9.10: -0.1

C=CC1CC1 and C#C, C···C:

- 3.13: -1.2
- 3.33: -2.2
- 3.53: -2.4
- 3.73: -2.3
- 3.93: -2.0
- 4.23: -1.6
- 4.53: -1.2
- 5.03: -0.7
- 5.53: -0.5
- 6.53: -0.2
- 7.53: -0.1
- 9.53: 0.0

COCSC and Cl, O···Cl:

- 2.68: -2.2
- 2.88: -6.4
- 3.08: -7.3
- 3.28: -6.8
- 3.48: -5.8
- 3.78: -4.3
- 4.08: -3.1
- 4.58: -1.7
- 5.08: -1.0
- 6.08: -0.4
- 7.08: -0.2
- 9.08: 0.0

O=C(S)C[SiH3] and N#Cc1ccccc1, Si···N:

- 2.91: -4.3
- 3.11: -6.3
- 3.31: -6.8
- 3.51: -6.5
- 3.71: -5.9
- 4.01: -4.7
- 4.31: -3.7
- 4.81: -2.5
- 5.31: -1.7
- 6.31: -0.8
- 7.31: -0.5
- 9.31: -0.2

BrC1=NCCO1 and CCl, Br···Cl:

- 3.96: -3.9
- 4.16: -4.8
- 4.36: -5.0
- 4.56: -4.9
- 4.76: -4.5
- 5.06: -3.8
- 5.36: -3.1
- 5.86: -2.2
- 6.36: -1.4
- 7.36: -0.7
- 8.36: -0.4
- 10.36: -0.1

N#CCO[SiH3] and CCl, C···Cl:

- 3.18: -1.7
- 3.38: -3.5
- 3.58: -3.8
- 3.78: -3.6
- 3.98: -3.2
- 4.28: -2.5
- 4.58: -1.9
- 5.08: -1.2
- 5.58: -0.8
- 6.58: -0.4
- 7.58: -0.2
- 9.58: -0.1